**Bond strengths of C#CC=CC=Cc1ccco1, calculated (isolated molecules, 298.15 K, from a machine-learned potential, ±0.5 kcal/mol)**

bond	radicals formed	bond dissociation enthalpy (kcal/mol)
C-C	[C]#C + [CH]=CC=Cc1ccco1	140.8
C-C	[CH]=CC#C + [CH]=Cc1ccco1	122.5
C-C	[CH]=CC=CC#C + [c]1ccco1	128.7
C-H	[C]#CC=CC=Cc1ccco1 + [H] (hydrogen atom)	125.2
C-H	C#C[C]=CC=Cc1ccco1 + [H] (hydrogen atom)	102.4
C-H	C#CC=[C]C=Cc1ccco1 + [H] (hydrogen atom)	99.2
C-H	C#CC=C[C]=Cc1ccco1 + [H] (hydrogen atom)	101.3
C-H	C#CC=CC=[C]c1ccco1 + [H] (hydrogen atom)	106.9
C-H	C#CC=CC=Cc1[c]cco1 + [H] (hydrogen atom)	120.0
C-H	C#CC=CC=Cc1c[c]co1 + [H] (hydrogen atom)	120.0
C-H	C#CC=CC=Cc1cc[c]o1 + [H] (hydrogen atom)	119.8